Computed bond strengths (isolated molecules, 298.15 K, some bonds left out, machine-learned potential, ±0.5 kcal/mol)

**CC(=O)Nc1cc(S)co1**

bond,radicals formed,bond dissociation enthalpy (kcal/mol)
S-H,CC(=O)Nc1cc([S])co1 + [H] (hydrogen atom),77.5
N-H,CC(=O)[N]c1cc(S)co1 + [H] (hydrogen atom),86.5
C-C,[CH3] (methyl radical) + O=[C]Nc1cc(S)co1,90.7
C-S,CC(=O)Nc1c[c]co1 + [SH] (sulfanyl radical),93.8
C-H,[CH2]C(=O)Nc1cc(S)co1 + [H] (hydrogen atom),97.7
C-N,CC([NH])=O + Sc1c[c]oc1,118.8
C-H,CC(=O)Nc1cc(S)[c]o1 + [H] (hydrogen atom),119.5
C-H,CC(=O)Nc1[c]c(S)co1 + [H] (hydrogen atom),122.3

**CC(C)C(N)C(=O)NCCl**

bond,radicals formed,bond dissociation enthalpy (kcal/mol)
C-C,C[CH]C (isopropyl radical) + N[CH]C(=O)NCCl,72.4
C-Cl,[CH2]NC(=O)C(N)C(C)C + [Cl] (chlorine atom),78.0
C-H,CC(C)[C](N)C(=O)NCCl + [H] (hydrogen atom),82.6
C-N,CC(C)[CH]C(=O)NCCl + [NH2] (amino radical),84.5
C-C,CC(C)[CH]N + O=[C]NCCl,85.0
C-C,[CH3] (methyl radical) + C[CH]C(N)C(=O)NCCl,89.1
C-H,CC(C)C(N)C(=O)N[CH]Cl + [H] (hydrogen atom),94.6
C-N,CC(C)C(N)C([NH])=O + [CH2]Cl,97.1
C-N,CC(C)C(N)[C]=O + [NH]CCl,98.0
C-H,C[C](C)C(N)C(=O)NCCl + [H] (hydrogen atom),98.4
N-H,CC(C)C([NH])C(=O)NCCl + [H] (hydrogen atom),100.3
C-H,[CH2]C(C)C(N)C(=O)NCCl + [H] (hydrogen atom),101.0
N-H,CC(C)C(N)C(=O)[N]CCl + [H] (hydrogen atom),113.0

**CC1CCC(C=NO)S1**

bond,radicals formed,bond dissociation enthalpy (kcal/mol)
N-O,CC1CCC(C=[N])S1 + [OH] (hydroxyl radical),62.0
C-H,CC1CC[C](C=NO)S1 + [H] (hydrogen atom),78.5
C-C,[CH3] (methyl radical) + ON=CC1CC[CH]S1,82.2
O-H,CC1CCC(C=N[O])S1 + [H] (hydrogen atom),84.7
C-C,CC1CC[CH]S1 + [CH]=NO,88.7
C-H,C[C]1CCC(C=NO)S1 + [H] (hydrogen atom),91.2
C-H,CC1C[CH]C(C=NO)S1 + [H] (hydrogen atom),99.0
C-H,CC1[CH]CC(C=NO)S1 + [H] (hydrogen atom),99.5
C-H,[CH2]C1CCC(C=NO)S1 + [H] (hydrogen atom),100.8
C-H,CC1CCC([C]=NO)S1 + [H] (hydrogen atom),105.7